## Geometry, computed (gas phase, Å, at the energy minimum)

### C=C[C@@H](O/C=C/C(=O)OC)S(C)(=O)=O, C8H12O5S

Rotational constants (GHz): 1.214, 0.274, 0.247

26
C=C[C@@H](O/C=C/C(=O)OC)S(C)(=O)=O C8H12O5S
C -0.3488 3.1815 -0.5524
H 0.9687 2.6550 3.7529
C -0.7607 -2.7735 -0.7607
O 0.9176 1.4152 -1.9778
H -0.0619 1.3442 2.9445
O 0.1926 -3.1639 -1.3908
H -0.5556 3.7390 -1.4629
O 0.2303 0.4250 0.7413
C 0.7726 2.0273 2.8969
O -1.9241 -3.4450 -0.6864
H -2.9296 -5.0880 -1.2713
H 2.2529 0.6859 0.3597
H -1.1402 2.4640 -0.3554
C -0.8275 -1.5319 0.0204
C 1.5520 2.0946 1.8206
H 2.3883 2.7780 1.7669
H -1.1732 -5.3429 -1.0667
O 2.2451 3.2198 -0.8913
C 1.3506 1.2587 0.6010
H -1.7733 -4.4701 -2.4846
S 1.1447 2.3016 -0.8747
H -1.7238 -1.3021 0.5747
H 1.1145 -0.9381 -0.5713
H -0.1960 3.8517 0.2875
C -1.9434 -4.6675 -1.4295
C 0.2282 -0.7186 0.0096

### C=C[C@@H](O/C=C\C(=O)OC)[N+](=O)[O-], C7H9NO5

Rotational constants (GHz): 1.476, 0.517, 0.451

22
C=C[C@@H](O/C=C\C(=O)OC)[N+](=O)[O-] C7H9NO5
H 0.2059 -1.2501 -0.1632
H 0.8033 1.7129 -2.2101
O -2.1017 0.6294 -0.2612
N -1.7224 -0.5151 -0.1125
O 0.6305 -0.1387 1.5320
C -0.9591 -2.1809 -1.7357
C 1.0336 1.5361 -0.1581
H 1.3548 2.4161 4.0436
O -0.0824 0.0100 -1.7738
H -0.3541 -1.4758 -3.6247
H -1.1297 -3.1569 -3.5778
H 1.5237 2.4968 -0.2067
O 1.1966 1.9531 2.0916
C 0.9139 0.9908 1.2014
H 0.0982 1.1987 3.6824
C -0.8044 -2.2720 -3.0523
H -1.4078 -2.9746 -1.1565
C 1.1059 1.5382 3.4596
O -2.1926 -1.3428 0.6459
C 0.6008 1.0930 -1.3486
C -0.5201 -0.9997 -0.9310
H 1.8070 0.7315 3.6559